Geometry and vibrations, calculated (isolated molecules, Å, at the energy minimum)

**C=C(C)[C@@H]1CC[C@H]1c1cccs1, C11H14S**

26
C=C(C)[C@@H]1CC[C@H]1c1cccs1
S 2.236 -0.888 -1.044
C 0.975 -1.144 0.106
H -0.146 2.919 1.792
C 3.426 -1.524 0.013
C 0.114 2.116 1.106
H 0.954 2.441 0.489
H 4.456 -1.573 -0.299
H -1.719 -2.265 -1.315
H -1.039 -0.970 0.696
C -0.785 0.642 -0.738
H -0.435 -1.479 -2.258
H 0.466 1.260 1.685
C -0.433 -0.778 -0.193
C 2.884 -1.917 1.201
H 3.461 -2.345 2.005
C -1.147 -1.350 -1.443
H -2.838 -0.045 -1.002
H 0.857 -1.939 2.101
H -2.411 3.117 1.070
C -1.054 1.733 0.245
C 1.479 -1.698 1.251
H -3.076 2.048 -0.282
H 0.027 0.948 -1.407
C -1.907 -0.013 -1.566
H -2.099 0.380 -2.561
C -2.245 2.327 0.350

Harmonic vibrations (cm^-1): 25, 47, 69, 125, 162, 182, 197, 278, 310, 340, 377, 486, 506, 530, 564, 597, 641, 669, 706, 739, 764, 797, 839, 858, 886, 909, 913, 925, 943, 964, 990, 1027, 1038, 1060, 1069, 1099, 1106, 1117, 1211, 1220, 1228, 1244, 1254, 1262, 1272, 1284, 1341, 1394, 1410, 1420, 1448, 1486, 1486, 1489, 1498, 1509, 1579, 1701, 3016, 3027, 3052, 3064, 3069, 3087, 3124, 3125, 3136, 3147, 3204, 3223, 3234, 3255
Zero-point energy: 137.7 kcal/mol
Entropy at 298.15 K (vibrations below 60 cm^-1 counted as 60): 450.3 J/(mol K)
Rotational constants (GHz): 1.474, 0.550, 0.475

**CP(C)[C@@H](C=O)/C=C/S(C)(=O)=O, C7H13O3PS**

25
CP(C)[C@@H](C=O)/C=C/S(C)(=O)=O
C 1.214 1.905 3.110
H -2.263 -3.030 0.170
H -1.082 0.735 -3.418
P -1.164 -1.177 -1.972
C -1.204 -1.108 -0.078
H 1.176 0.927 3.579
H 2.090 2.459 3.441
C 0.619 -1.504 -2.250
C -0.049 -0.386 0.501
O -0.358 -3.175 0.802
S 1.400 1.699 1.366
H -0.955 1.526 0.831
H 0.894 -2.453 -1.792
H -2.156 -0.619 0.143
C -1.233 0.614 -2.346
H 0.311 2.477 3.305
H 1.262 -0.715 -1.860
O 2.500 0.808 1.144
C -0.076 0.894 0.873
H -0.471 1.186 -1.816
H 0.778 -1.590 -3.325
O 1.389 3.003 0.768
H 0.885 -0.930 0.579
H -2.220 1.005 -2.102
C -1.286 -2.550 0.348

Harmonic vibrations (cm^-1): 29, 53, 54, 77, 103, 112, 182, 203, 206, 214, 230, 246, 275, 288, 299, 330, 343, 399, 423, 510, 539, 623, 694, 716, 733, 766, 818, 830, 848, 869, 909, 945, 974, 975, 984, 1008, 1023, 1125, 1150, 1173, 1221, 1306, 1321, 1336, 1351, 1353, 1376, 1415, 1461, 1462, 1463, 1471, 1478, 1483, 1674, 1768, 2950, 3029, 3034, 3055, 3059, 3120, 3125, 3126, 3127, 3164, 3177, 3182, 3185
Zero-point energy: 122.3 kcal/mol
Entropy at 298.15 K (vibrations below 60 cm^-1 counted as 60): 516.2 J/(mol K)
Rotational constants (GHz): 1.107, 0.413, 0.355

**CP(C)[C@@H](C=O)/C=C\S(C)(=O)=O, C7H13O3PS**

25
CP(C)[C@@H](C=O)/C=C\S(C)(=O)=O
S 0.286 -1.218 -1.897
C 0.822 2.003 2.094
H -0.087 2.500 2.434
H -0.456 -2.609 -3.587
C -0.809 -1.650 -3.212
H -1.085 1.744 -0.103
H -2.286 -0.434 2.665
O 1.593 -1.036 -2.457
C -0.843 -0.080 1.038
C -2.042 0.287 1.867
H 1.633 2.294 2.760
C 2.003 -0.367 1.150
P 0.621 0.181 2.212
H -0.260 1.078 -2.222
H 1.062 2.336 1.085
C -0.306 0.359 -1.414
H -0.834 -1.155 0.860
H 2.031 0.149 0.189
H 2.930 -0.161 1.686
C -0.755 0.717 -0.206
H 1.933 -1.439 0.976
H -1.818 -1.738 -2.822
H -0.746 -0.896 -3.992
O -2.680 1.305 1.734
O 0.093 -2.170 -0.838

Harmonic vibrations (cm^-1): 38, 59, 61, 86, 121, 153, 175, 208, 211, 220, 230, 250, 266, 280, 315, 327, 350, 424, 474, 518, 579, 632, 693, 717, 734, 742, 779, 802, 830, 867, 909, 946, 972, 974, 980, 1010, 1016, 1108, 1151, 1175, 1247, 1304, 1320, 1336, 1354, 1365, 1404, 1420, 1460, 1461, 1462, 1472, 1477, 1483, 1668, 1762, 2960, 3031, 3033, 3061, 3102, 3117, 3121, 3127, 3144, 3161, 3166, 3177, 3183
Zero-point energy: 122.6 kcal/mol
Entropy at 298.15 K (vibrations below 60 cm^-1 counted as 60): 508.6 J/(mol K)
Rotational constants (GHz): 1.153, 0.479, 0.399

**C[S@@](=O)c1ccc(C(F)(F)F)s1, C6H5F3OS2**

17
C[S@@](=O)c1ccc(C(F)(F)F)s1
C -0.310 0.462 1.655
C -0.489 1.445 0.726
H 1.915 -1.838 -1.388
C 1.140 -1.916 -2.147
H 1.320 -2.765 -2.802
F -0.465 3.166 2.288
C -0.390 -0.776 -0.289
F 0.390 3.588 0.354
C -0.577 2.910 0.985
C -0.260 -0.831 1.069
S -0.604 0.824 -0.873
H -0.137 -1.764 1.596
H 1.062 -0.998 -2.728
H -0.222 0.662 2.711
S -0.427 -2.229 -1.321
F -1.740 3.425 0.569
O -0.205 -3.364 -0.403

Harmonic vibrations (cm^-1): 15, 44, 66, 108, 150, 194, 234, 237, 284, 340, 372, 387, 413, 490, 518, 565, 572, 635, 671, 695, 752, 764, 844, 924, 948, 974, 1002, 1037, 1083, 1127, 1182, 1204, 1241, 1324, 1332, 1355, 1450, 1468, 1491, 1588, 3042, 3151, 3162, 3229, 3241
Zero-point energy: 65.6 kcal/mol
Entropy at 298.15 K (vibrations below 60 cm^-1 counted as 60): 457.1 J/(mol K)
Rotational constants (GHz): 1.984, 0.356, 0.331

**C=C[C@@H](OCCN)[P@@](CCOC(F)(F)F)c1cc(C)nnc1Cl, C13H18ClF3N3O2P**

41
C=C[C@@H](OCCN)[P@@](CCOC(F)(F)F)c1cc(C)nnc1Cl
H 1.901 -0.312 3.251
C 1.206 2.690 0.849
C -1.587 0.232 0.659
F 0.351 3.578 1.313
C -0.640 -2.931 -0.255
O 1.302 1.691 1.726
H 2.686 -1.314 2.051
H 2.040 -0.480 -3.770
H 3.238 0.998 1.610
H 2.155 0.446 0.306
N -2.334 1.352 3.043
C 1.893 -0.574 2.193
H -2.284 -3.372 -1.479
Cl -0.671 0.029 4.496
H 0.893 -2.197 -2.460
H -0.183 0.736 -2.327
C -0.938 -0.187 1.801
C 2.234 0.650 1.369
C -2.586 1.210 0.759
O 0.768 -1.001 -0.772
N -2.947 1.746 1.920
H -4.074 2.408 -0.169
H -1.321 -0.166 -0.307
H 1.418 -2.698 0.195
H -2.588 2.235 -1.115
C -1.468 -2.696 -1.271
P 0.318 -1.509 1.902
C -3.290 1.716 -0.461
N 0.206 0.299 -3.153
C 0.523 -2.058 0.132
F 0.767 2.281 -0.356
C 1.548 -0.187 -2.842
C 1.450 -1.405 -1.956
F 2.379 3.299 0.627
H -1.345 -1.839 -1.920
H 2.179 0.562 -2.352
H 0.252 1.016 -3.863
C -1.392 0.442 2.977
H -0.781 -3.804 0.372
H -3.725 0.893 -1.027
H 2.447 -1.778 -1.695

Harmonic vibrations (cm^-1): 22, 29, 34, 36, 40, 50, 59, 66, 87, 102, 108, 114, 132, 141, 181, 195, 206, 222, 226, 245, 254, 273, 289, 323, 348, 349, 375, 381, 422, 427, 439, 441, 467, 485, 506, 557, 581, 595, 623, 646, 662, 680, 687, 702, 759, 778, 814, 852, 885, 899, 907, 925, 933, 944, 963, 988, 1006, 1008, 1032, 1038, 1064, 1064, 1079, 1109, 1116, 1119, 1139, 1164, 1168, 1194, 1208, 1219, 1238, 1249, 1266, 1268, 1280, 1313, 1318, 1344, 1352, 1355, 1355, 1390, 1411, 1421, 1440, 1445, 1449, 1450, 1480, 1494, 1503, 1517, 1523, 1556, 1604, 1656, 1686, 2935, 2993, 3003, 3040, 3042, 3062, 3076, 3091, 3099, 3108, 3144, 3152, 3156, 3163, 3235, 3241, 3509, 3592
Zero-point energy: 196.1 kcal/mol
Entropy at 298.15 K (vibrations below 60 cm^-1 counted as 60): 704.3 J/(mol K)
Rotational constants (GHz): 0.257, 0.209, 0.183

**C=C[C@@H](OCCN)[P@](CCOC(F)(F)F)c1cc(C)nnc1Cl, C13H18ClF3N3O2P**

41
C=C[C@@H](OCCN)[P@](CCOC(F)(F)F)c1cc(C)nnc1Cl
H 1.758 -2.009 0.433
H 0.695 2.419 0.626
N -2.505 0.688 -2.238
C 0.890 1.065 3.276
H -0.071 -1.734 1.718
H -2.972 0.417 -0.156
H 1.531 2.479 -3.406
C 1.073 -2.379 -3.167
H -1.801 -0.038 -2.211
C 1.473 2.164 -1.332
O -0.444 1.014 -0.368
O 1.947 -2.488 -2.167
F -0.096 -1.832 -2.781
Cl 1.888 2.475 3.152
C -1.610 -2.160 3.928
C 0.878 0.126 2.226
H -2.292 -2.328 3.095
H -1.280 2.753 -1.120
P 1.926 0.371 0.745
H 2.403 2.691 -1.148
C 0.997 2.048 -2.571
N 0.187 0.984 4.383
H -1.679 2.372 0.578
F 1.522 -1.617 -4.170
C -0.693 -1.012 3.642
H -1.039 -3.077 4.079
N -0.617 -0.068 4.574
F 0.822 -3.585 -3.642
H 2.054 -0.411 -2.152
C 0.804 1.610 -0.108
C -2.736 1.197 -0.890
H 3.335 -1.287 -1.311
C 0.041 -0.946 2.449
C 1.487 -1.157 -0.194
H -3.346 0.266 -2.606
H 0.065 1.538 -2.775
H 0.417 -1.188 -0.392
C 2.264 -1.249 -1.492
C -1.518 1.949 -0.419
H -3.576 1.891 -0.916
H -2.182 -1.952 4.826

Harmonic vibrations (cm^-1): 15, 27, 29, 33, 42, 51, 61, 62, 80, 94, 104, 110, 126, 141, 162, 193, 197, 212, 235, 247, 268, 278, 296, 307, 333, 345, 356, 392, 402, 434, 444, 456, 466, 489, 502, 558, 581, 607, 630, 663, 667, 669, 703, 761, 763, 774, 811, 853, 862, 879, 901, 914, 932, 948, 964, 993, 1008, 1012, 1029, 1056, 1066, 1069, 1079, 1088, 1118, 1118, 1140, 1165, 1171, 1187, 1204, 1212, 1228, 1239, 1246, 1267, 1293, 1314, 1316, 1348, 1353, 1354, 1363, 1386, 1412, 1422, 1429, 1449, 1450, 1482, 1483, 1495, 1504, 1514, 1530, 1554, 1604, 1656, 1684, 2989, 2990, 3010, 3047, 3048, 3070, 3088, 3094, 3114, 3122, 3146, 3156, 3159, 3160, 3199, 3244, 3513, 3598
Zero-point energy: 196.2 kcal/mol
Entropy at 298.15 K (vibrations below 60 cm^-1 counted as 60): 710.6 J/(mol K)
Rotational constants (GHz): 0.302, 0.134, 0.128